## Effects of one substituent (computed, gas phase, 298.15 K, ±1.9 kJ/mol)

### Bond dissociation enthalpy

substituent                molecule                   product                               bond dissociation enthalpy (kJ/mol)
diazomethyl                [N-]=[N+]=CCCO             [CH2]C=[N+]=[N-] + [CH2]O             289
2-furyl                    OCCc1ccco1                 [CH2]O + [CH2]c1ccco1                 304
4-nitrophenyl              O=[N+]([O-])c1ccc(CCO)cc1  [CH2]c1ccc([N+](=O)[O-])cc1 + [CH2]O  312
4-aminophenyl              Nc1ccc(CCO)cc1             [CH2]c1ccc(N)cc1 + [CH2]O             313
4-(trifluoromethyl)phenyl  OCCc1ccc(C(F)(F)F)cc1      [CH2]O + [CH2]c1ccc(C(F)(F)F)cc1      315
4-methylphenyl             Cc1ccc(CCO)cc1             [CH2]c1ccc(C)cc1 + [CH2]O             316
phenyl                     OCCc1ccccc1                [CH2]O + [CH2]c1ccccc1                316
4-pyridyl                  OCCc1ccncc1                [CH2]O + [CH2]c1ccncc1                319
ethynyl                    C#CCCO                     C#C[CH2] + [CH2]O                     321
mercapto                   OCCS                       [CH2]O + [CH2]S                       343
acetyl                     CC(=O)CCO                  [CH2]C(C)=O + [CH2]O                  349
silyl                      OCC[SiH3]                  [CH2]O + [CH2][SiH3]                  350
trimethylsilyl             C[Si](C)(C)CCO             [CH2][Si](C)(C)C + [CH2]O             351
methoxy                    COCCO                      [CH2]OC + [CH2]O                      356
carboxy                    O=C(O)CCO                  [CH2]C(=O)O + [CH2]O                  357
nitrosooxy                 O=NOCCO                    [CH2]ON=O + [CH2]O                    357
methyl                     CCCO                       [CH2]C + [CH2]O                       359
phenoxy                    OCCOc1ccccc1               [CH2]O + [CH2]Oc1ccccc1               360
ethyl                      CCCCO                      [CH2]CC + [CH2]O                      360
chloro                     OCCCl                      [CH2]O + [CH2]Cl                      363
H                          CCO                        [CH3] + [CH2]O                        364
bromo                      OCCBr                      [CH2]O + [CH2]Br                      368
hydroxymethyl              OCCCO                      [CH2]O + [CH2]CO                      369
trifluoromethoxy           OCCOC(F)(F)F               [CH2]O + [CH2]OC(F)(F)F               371
methoxymethyl              COCCCO                     [CH2]COC + [CH2]O                     373
methylsulfinyl             CS(=O)CCO                  [CH2]S(C)=O + [CH2]O                  373
aminomethyl                NCCCO                      [CH2]CN + [CH2]O                      374
dimethoxyphosphoryloxy     COP(=O)(OC)OCCO            [CH2]OP(=O)(OC)OC + [CH2]O            380

### Deprotonation enthalpy

substituent             molecule               product                   deprotonation enthalpy (kJ/mol)
methylsulfonyloxy       COCC(O)COS(C)(=O)=O    COCC([O-])COS(C)(=O)=O    1478
methylsulfonyl          COCC(O)CS(C)(=O)=O     COCC([O-])CS(C)(=O)=O     1489
carbamoyl               COCC(O)CC(N)=O         COCC([O-])CC(N)=O         1490
nitro                   COCC(O)C[N+](=O)[O-]   COCC([O-])C[N+](=O)[O-]   1495
hydroxymethyl           COCC(O)CCO             COCC([O-])CCO             1501
cyano                   COCC(O)CC#N            COCC([O-])CC#N            1509
bromo                   COCC(O)CBr             COCC([O-])CBr             1510
dimethylphosphoryl      COCC(O)CP(C)(C)=O      COCC([O-])CP(C)(C)=O      1512
nitrooxy                COCC(O)CO[N+](=O)[O-]  COCC([O-])CO[N+](=O)[O-]  1513
acetamido               COCC(O)CNC(C)=O        COCC([O-])CNC(C)=O        1513
hydroxy                 COCC(O)CO              COCC([O-])CO              1518
chloro                  COCC(O)CCl             COCC([O-])CCl             1518
formyl                  COCC(O)CC=O            COCC([O-])CC=O            1520
acetyl                  COCC(O)CC(C)=O         COCC([O-])CC(C)=O         1521
trifluoromethyl         COCC(O)CC(F)(F)F       COCC([O-])CC(F)(F)F       1523
dimethoxyphosphoryloxy  COCC(O)COP(=O)(OC)OC   COCC([O-])COP(=O)(OC)OC   1524
fluoro                  COCC(O)CF              COCC([O-])CF              1532
benzyl                  COCC(O)CCc1ccccc1      COCC([O-])CCc1ccccc1      1535
methylthio              COCC(O)CSC             COCC([O-])CSC             1535
methylperoxy            COCC(O)COOC            COCC([O-])COOC            1537
phenyl                  COCC(O)Cc1ccccc1       COCC([O-])Cc1ccccc1       1538
amino                   COCC(O)CN              COCC([O-])CN              1539
methoxycarbonyl         COCC(O)CC(=O)OC        COCC([O-])CC(=O)OC        1541
aminomethyl             COCC(O)CCN             COCC([O-])CCN             1541
acetoxy                 COCC(O)COC(C)=O        COCC([O-])COC(C)=O        1542
tert-butyl              COCC(O)CC(C)(C)C       COCC([O-])CC(C)(C)C       1544
ethynyl                 C#CCC(O)COC            C#CCC([O-])COC            1546
vinyl                   C=CCC(O)COC            C=CCC([O-])COC            1549
methoxy                 COCC(O)COC             COCC([O-])COC             1551
dimethylamino           COCC(O)CN(C)C          COCC([O-])CN(C)C          1555
isopropyl               COCC(O)CC(C)C          COCC([O-])CC(C)C          1558
ethyl                   CCCC(O)COC             CCCC([O-])COC             1559
cyclopropyl             COCC(O)CC1CC1          COCC([O-])CC1CC1          1560
methyl                  CCC(O)COC              CCC([O-])COC              1565
H                       COCC(C)O               COCC(C)[O-]               1566

### Proton affinity

substituent      molecule           product                proton affinity (kJ/mol)
cyano            COCSCC#N           COC[SH+]CC#N           775
nitro            COCSC[N+](=O)[O-]  COC[SH+]C[N+](=O)[O-]  776
trifluoromethyl  COCSCC(F)(F)F      COC[SH+]CC(F)(F)F      786
fluoro           COCSCF             COC[SH+]CF             792
bromo            COCSCBr            COC[SH+]CBr            797
chloro           COCSCCl            COC[SH+]CCl            798
methylsulfonyl   COCSCS(C)(=O)=O    COC[SH+]CS(C)(=O)=O    809
hydroxy          COCSCO             COC[SH+]CO             816
formyl           COCSCC=O           COC[SH+]CC=O           818
mercapto         COCSCS             COC[SH+]CS             823
ethynyl          C#CCSCOC           C#CC[SH+]COC           823
carboxy          COCSCC(=O)O        COC[SH+]CC(=O)O        824
methoxy          COCSCOC            COC[SH+]COC            829
acetoxy          COCSCOC(C)=O       COC[SH+]COC(C)=O       830
chloromethyl     COCSCCCl           COC[SH+]CCCl           830
H                COCSC              COC[SH+]C              831
methylthio       COCSCSC            COC[SH+]CSC            832
vinyl            C=CCSCOC           C=CC[SH+]COC           837
methoxycarbonyl  COCSCC(=O)OC       COC[SH+]CC(=O)OC       841
methyl           CCSCOC             CC[SH+]COC             842
carbamoyl        COCSCC(N)=O        COC[SH+]CC(N)=O        842
hydroxymethyl    COCSCCO            COC[SH+]CCO            843
acetamido        COCSCNC(C)=O       COC[SH+]CNC(C)=O       846
ethyl            CCCSCOC            CCC[SH+]COC            846
phenyl           COCSCc1ccccc1      COC[SH+]Cc1ccccc1      849
isopropyl        COCSCC(C)C         COC[SH+]CC(C)C         849
acetyl           COCSCC(C)=O        COC[SH+]CC(C)=O        850
cyclopropyl      COCSCC1CC1         COC[SH+]CC1CC1         851
tert-butyl       COCSCC(C)(C)C      COC[SH+]CC(C)(C)C      851
benzyl           COCSCCc1ccccc1     COC[SH+]CCc1ccccc1     868